# Conformers (computed, isolated molecules, atoms numbered as in the SMILES, hydrogens last, ±0.1 kcal/mol)

## NC/C=C(/O)CB(O)O

| conformer | shape | energy above the lowest (kcal/mol) |
| --- | --- | --- |
| 1 | H10-N1-C2-C3 176°; N1-C2-C3-C4 81°; C3-C4-O5-H15 1°; C3-C4-C6-B7 -90°; C4-C6-B7-O8 -124°; hydrogen bond O9-H···N1 1.83 Å | 0.00 |
| 2 | H10-N1-C2-C3 178°; N1-C2-C3-C4 78°; C3-C4-O5-H15 1°; C3-C4-C6-B7 -94°; C4-C6-B7-O8 -117°; hydrogen bond O9-H···N1 1.86 Å | 2.31 |
| 3 | H10-N1-C2-C3 60°; N1-C2-C3-C4 79°; C3-C4-O5-H15 -178°; C3-C4-C6-B7 -93°; C4-C6-B7-O8 -121°; hydrogen bond O9-H···N1 1.83 Å | 4.16 |

## O=Cc1cncnn1

| conformer | shape | energy above the lowest (kcal/mol) |
| --- | --- | --- |
| 1 | O1-C2-C3-C4 -1° | 0.00 |
| 2 | O1-C2-C3-C4 -179° | 5.04 |

## OCCC=C=CCCCl

| conformer | shape | energy above the lowest (kcal/mol) |
| --- | --- | --- |
| 1 | H10-O1-C2-C3 52°; O1-C2-C3-C4 57°; C2-C3-C4-C5 -118°; C5-C6-C7-C8 -22°; C6-C7-C8-Cl9 -70° | 0.00 |
| 2 | H10-O1-C2-C3 -48°; O1-C2-C3-C4 62°; C2-C3-C4-C5 -110°; C5-C6-C7-C8 115°; C6-C7-C8-Cl9 64° | 1.38 |
| 3 | H10-O1-C2-C3 -48°; O1-C2-C3-C4 64°; C2-C3-C4-C5 -106°; C5-C6-C7-C8 115°; C6-C7-C8-Cl9 -66° | 1.59 |
| 4 | H10-O1-C2-C3 177°; O1-C2-C3-C4 -63°; C2-C3-C4-C5 -117°; C5-C6-C7-C8 -106°; C6-C7-C8-Cl9 67° | 2.20 |
| 5 | H10-O1-C2-C3 179°; O1-C2-C3-C4 -62°; C2-C3-C4-C5 -120°; C5-C6-C7-C8 -115°; C6-C7-C8-Cl9 -64° | 2.37 |

## C1C[C@H]2NC[C@H]3CSCN[C@H]3[C@@H]2CN1

| conformer | shape | energy above the lowest (kcal/mol) |
| --- | --- | --- |
| 1 | differs in other angles | 0.00 |
| 2 | differs in other angles | 3.22 |
| 3 | differs in other angles | 6.15 |
| 4 | differs in other angles | 7.68 |

## C1C[C@H]2NC[C@H]3CSCN[C@@H]3[C@@H]2CN1

| conformer | shape | energy above the lowest (kcal/mol) |
| --- | --- | --- |
| 1 | differs in other angles | 0.00 |
| 2 | differs in other angles | 2.10 |
| 3 | differs in other angles | 4.21 |
| 4 | differs in other angles | 4.81 |
| 5 | differs in other angles | 6.70 |

## O=C(O)C1(CNCCCCC2CCCCCCC2)CC1

| conformer | shape | energy above the lowest (kcal/mol) |
| --- | --- | --- |
| 1 | O1-C2-O3-H21 -1°; O1-C2-C4-C5 -2°; C2-C4-C5-N6 67°; C4-C5-N6-C7 178°; C5-N6-C7-C8 -180° | 0.00 |
| 2 | O1-C2-O3-H21 2°; O1-C2-C4-C5 -161°; C2-C4-C5-N6 69°; C4-C5-N6-C7 -176°; C5-N6-C7-C8 -55° | 1.08 |
| 3 | O1-C2-O3-H21 1°; O1-C2-C4-C5 175°; C2-C4-C5-N6 -61°; C4-C5-N6-C7 -58°; C5-N6-C7-C8 -72° | 1.15 |
| 4 | O1-C2-O3-H21 0°; O1-C2-C4-C5 -179°; C2-C4-C5-N6 -69°; C4-C5-N6-C7 -179°; C5-N6-C7-C8 -174° | 1.53 |
| 5 | O1-C2-O3-H21 -2°; O1-C2-C4-C5 158°; C2-C4-C5-N6 -62°; C4-C5-N6-C7 -81°; C5-N6-C7-C8 -178° | 2.29 |